Vibrations of CO[C@H](O)C(=O)CC1CCC1, C8H14O3, computed (gas phase, harmonic):

Harmonic vibrations (cm^-1): 25, 49, 83, 88, 120, 166, 175, 194, 280, 310, 358, 377, 423, 476, 542, 597, 638, 736, 773, 798, 846, 908, 921, 938, 966, 985, 1000, 1050, 1086, 1122, 1141, 1149, 1173, 1186, 1204, 1217, 1228, 1258, 1260, 1270, 1277, 1297, 1298, 1354, 1385, 1419, 1452, 1476, 1479, 1484, 1491, 1497, 1518, 1523, 1777, 2995, 3018, 3023, 3049, 3053, 3064, 3070, 3080, 3104, 3115, 3126, 3137, 3159, 3703
Zero-point energy: 5.860 eV
Entropy at 298.15 K (vibrations below 60 cm^-1 counted as 60): 455.6 J/(mol K)
Rotational constants (GHz): 2.648, 0.499, 0.443